Geometry and vibrations, computed (isolated molecules, Å, at the energy minimum)

**CO/C(C[Si](C)(C)C)=N\C[N+](=O)[O-], C7H16N2O3Si**

29
C7H16N2O3Si
C -1.085 -2.421 0.698
O 0.028 -1.701 1.216
C -0.026 -0.355 1.335
C -1.137 0.408 0.713
Si -0.676 1.024 -1.031
C -2.212 1.827 -1.726
C -0.144 -0.402 -2.109
C 0.708 2.252 -0.867
N 0.931 0.264 1.915
C 2.005 -0.540 2.387
N 2.877 -1.091 1.263
O 3.789 -1.817 1.623
O 2.635 -0.779 0.112
H -0.783 -3.463 0.707
H -1.311 -2.119 -0.322
H -1.962 -2.292 1.331
H -1.295 1.303 1.314
H -2.070 -0.152 0.681
H -3.033 1.112 -1.809
H -2.548 2.652 -1.096
H -2.021 2.228 -2.722
H 0.245 -0.021 -3.055
H 0.655 -0.974 -1.634
H -0.968 -1.077 -2.345
H 1.586 1.773 -0.434
H 0.425 3.084 -0.221
H 0.980 2.657 -1.843
H 2.697 0.050 2.980
H 1.709 -1.430 2.939

Frequencies (harmonic, cm-1): 27, 45, 55, 65, 95, 124, 139, 147, 158, 171, 176, 207, 210, 222, 225, 245, 281, 345, 376, 400, 514, 572, 574, 637, 677, 682, 685, 700, 713, 724, 752, 790, 817, 833, 875, 876, 882, 899, 1043, 1097, 1140, 1153, 1180, 1191, 1216, 1283, 1290, 1291, 1298, 1317, 1352, 1407, 1455, 1458, 1458, 1464, 1470, 1474, 1477, 1487, 1493, 1513, 1516, 1617, 1694, 3025, 3026, 3031, 3052, 3073, 3084, 3105, 3109, 3111, 3113, 3115, 3129, 3132, 3137, 3152, 3168
Zero-point energy: 617.9 kJ/mol
Entropy at 298.15 K (vibrations below 60 cm^-1 counted as 60): 549.3 J/(mol K)
Rotational constants (GHz): 1.092, 0.453, 0.407

**CCO[C@H]1C[C@H]([C@H](C)B(O)O)CCN1, C9H20BNO3**

34
C9H20BNO3
C 3.443 2.685 -0.370
C 2.840 1.560 -1.178
O 1.997 0.813 -0.330
C 1.544 -0.411 -0.908
C 0.748 -1.121 0.172
C -0.557 -0.384 0.473
C -1.385 -1.062 1.583
C -1.800 -2.500 1.262
B -2.610 -0.145 1.983
O -3.903 -0.586 2.075
O -2.382 1.171 2.256
C -1.341 -0.193 -0.825
C -0.485 0.516 -1.861
N 0.730 -0.262 -2.087
H 4.091 3.298 -0.996
H 4.028 2.286 0.456
H 2.658 3.316 0.039
H 2.274 1.967 -2.024
H 3.626 0.912 -1.587
H 2.425 -0.997 -1.196
H 0.544 -2.132 -0.183
H 1.359 -1.190 1.074
H -0.291 0.610 0.840
H -0.736 -1.093 2.468
H -2.466 -2.548 0.398
H -0.944 -3.137 1.046
H -2.320 -2.953 2.109
H -3.992 -1.515 1.862
H -3.192 1.628 2.493
H -2.246 0.391 -0.639
H -1.643 -1.162 -1.230
H -0.267 1.533 -1.510
H -1.016 0.595 -2.809
H 1.268 0.112 -2.855

Frequencies (harmonic, cm-1): 30, 37, 61, 71, 80, 119, 162, 194, 224, 243, 248, 264, 285, 299, 359, 391, 411, 426, 472, 508, 525, 545, 579, 611, 668, 704, 758, 785, 822, 827, 845, 898, 925, 942, 949, 1003, 1010, 1018, 1034, 1040, 1055, 1079, 1110, 1117, 1144, 1160, 1161, 1184, 1191, 1212, 1226, 1264, 1292, 1308, 1314, 1326, 1349, 1358, 1365, 1385, 1402, 1406, 1412, 1415, 1425, 1434, 1437, 1474, 1487, 1492, 1503, 1508, 1513, 1515, 1522, 1533, 2973, 2980, 2993, 3006, 3009, 3021, 3025, 3048, 3049, 3053, 3073, 3084, 3086, 3100, 3114, 3128, 3135, 3553, 3852, 3882
Zero-point energy: 793.2 kJ/mol
Entropy at 298.15 K (vibrations below 60 cm^-1 counted as 60): 519.4 J/(mol K)
Rotational constants (GHz): 1.178, 0.349, 0.321

**CCO[C@H]1C[C@H]([C@@H](C)B(O)O)CCN1, C9H20BNO3**

34
C9H20BNO3
C -3.240 -2.987 0.725
C -2.433 -2.491 -0.459
O -1.263 -1.791 -0.052
C -1.486 -0.446 0.305
C -0.185 0.055 0.920
C 0.928 0.178 -0.117
C 2.263 0.641 0.507
C 3.417 0.494 -0.488
B 2.180 2.109 1.091
O 2.586 3.160 0.325
O 1.707 2.404 2.344
C 0.436 1.072 -1.254
C -0.854 0.511 -1.842
N -1.917 0.311 -0.858
H -2.630 -3.625 1.361
H -3.617 -2.160 1.326
H -4.099 -3.561 0.377
H -2.074 -3.333 -1.049
H -3.032 -1.849 -1.106
H -2.294 -0.375 1.042
H 0.108 -0.626 1.723
H -0.387 1.036 1.363
H 1.098 -0.821 -0.532
H 2.453 -0.043 1.344
H 3.437 -0.512 -0.912
H 3.330 1.208 -1.304
H 4.377 0.675 -0.006
H 2.481 3.994 0.789
H 1.448 1.625 2.835
H 1.190 1.155 -2.038
H 0.256 2.085 -0.876
H -1.242 1.163 -2.624
H -0.647 -0.457 -2.301
H -2.295 1.200 -0.557

Frequencies (harmonic, cm-1): 22, 25, 54, 73, 94, 116, 156, 185, 212, 226, 230, 260, 306, 322, 342, 373, 434, 450, 472, 514, 529, 541, 564, 616, 677, 730, 733, 749, 803, 826, 837, 904, 921, 934, 960, 990, 1013, 1015, 1033, 1044, 1051, 1080, 1091, 1105, 1133, 1136, 1149, 1172, 1204, 1223, 1238, 1276, 1290, 1302, 1315, 1330, 1345, 1371, 1381, 1391, 1398, 1403, 1407, 1415, 1420, 1425, 1430, 1473, 1490, 1492, 1496, 1498, 1504, 1506, 1514, 1520, 2984, 3001, 3008, 3017, 3024, 3032, 3043, 3046, 3052, 3069, 3080, 3098, 3099, 3102, 3118, 3122, 3130, 3534, 3848, 3890
Zero-point energy: 792.9 kJ/mol
Entropy at 298.15 K (vibrations below 60 cm^-1 counted as 60): 519.5 J/(mol K)
Rotational constants (GHz): 1.305, 0.339, 0.325

**CCO[C@H]1C[C@@H]([C@H](C)B(O)O)CCN1, C9H20BNO3**

34
C9H20BNO3
C 4.028 0.475 -2.331
C 2.715 0.168 -1.653
O 2.070 1.410 -1.391
C 1.019 1.361 -0.455
C -0.046 0.321 -0.762
C -1.160 0.368 0.282
C -2.288 -0.645 -0.008
C -3.578 -0.238 0.709
B -1.860 -2.136 0.317
O -2.443 -2.895 1.296
O -0.863 -2.723 -0.405
C -0.546 0.197 1.672
C 0.538 1.236 1.906
N 1.562 1.117 0.873
H 4.675 1.048 -1.669
H 4.537 -0.450 -2.601
H 3.861 1.056 -3.236
H 2.872 -0.374 -0.718
H 2.086 -0.446 -2.304
H 0.565 2.361 -0.522
H -0.450 0.513 -1.758
H 0.402 -0.672 -0.764
H -1.609 1.369 0.242
H -2.478 -0.601 -1.086
H -4.399 -0.922 0.485
H -3.895 0.761 0.408
H -3.449 -0.216 1.794
H -3.137 -2.431 1.764
H -0.698 -3.622 -0.108
H -0.098 -0.798 1.754
H -1.309 0.287 2.448
H 0.072 2.235 1.910
H 1.008 1.088 2.877
H 2.295 1.798 1.034

Frequencies (harmonic, cm-1): 34, 47, 59, 66, 115, 125, 174, 184, 228, 238, 257, 265, 276, 315, 335, 371, 404, 435, 463, 489, 517, 540, 556, 614, 656, 694, 742, 817, 829, 860, 864, 893, 920, 967, 982, 1009, 1015, 1024, 1037, 1054, 1078, 1084, 1098, 1132, 1145, 1163, 1166, 1180, 1195, 1199, 1237, 1276, 1291, 1303, 1311, 1315, 1339, 1354, 1379, 1389, 1398, 1399, 1401, 1414, 1430, 1434, 1439, 1474, 1484, 1492, 1497, 1509, 1512, 1513, 1518, 1536, 2934, 2954, 2976, 3010, 3018, 3018, 3023, 3046, 3047, 3072, 3076, 3084, 3085, 3100, 3119, 3125, 3132, 3514, 3845, 3886
Zero-point energy: 793.2 kJ/mol
Entropy at 298.15 K (vibrations below 60 cm^-1 counted as 60): 517.4 J/(mol K)
Rotational constants (GHz): 1.104, 0.370, 0.324

**CC(=O)OC[C@H](Cl)CC#N, C6H8ClNO2**

18
C6H8ClNO2
C 2.579 -0.208 -0.811
C 1.199 0.362 -0.851
O 0.908 1.523 -0.735
O 0.277 -0.622 -1.008
C -1.089 -0.207 -1.052
C -1.751 -0.389 0.304
Cl -3.472 0.039 0.084
C -1.181 0.486 1.423
C 0.099 -0.026 1.913
N 1.101 -0.453 2.299
H 3.301 0.593 -0.924
H 2.715 -0.686 0.159
H 2.706 -0.959 -1.585
H -1.578 -0.849 -1.778
H -1.158 0.832 -1.366
H -1.729 -1.435 0.600
H -1.048 1.508 1.071
H -1.880 0.494 2.258

Frequencies (harmonic, cm-1): 66, 89, 102, 107, 114, 146, 232, 258, 319, 346, 373, 403, 491, 496, 604, 658, 819, 851, 897, 916, 963, 1009, 1076, 1082, 1117, 1143, 1239, 1244, 1264, 1319, 1339, 1398, 1407, 1425, 1467, 1481, 1488, 1497, 1804, 2299, 3064, 3076, 3090, 3109, 3132, 3145, 3157, 3183
Zero-point energy: 360.7 kJ/mol
Entropy at 298.15 K (vibrations below 60 cm^-1 counted as 60): 433.5 J/(mol K)
Rotational constants (GHz): 1.882, 0.753, 0.616

**CC(=O)SCc1ccccc1, C9H10OS**

21
C9H10OS
C 3.841 -0.322 -0.428
C 2.480 -0.822 -0.021
O 1.950 -1.782 -0.528
S 1.740 0.142 1.269
C 0.144 -0.709 1.426
C -0.931 -0.091 0.582
C -1.083 -0.466 -0.754
C -2.067 0.124 -1.539
C -2.909 1.091 -0.999
C -2.764 1.466 0.331
C -1.779 0.877 1.116
H 4.555 -1.136 -0.322
H 3.798 -0.041 -1.479
H 4.160 0.531 0.164
H -0.110 -0.665 2.483
H 0.331 -1.744 1.143
H -0.423 -1.214 -1.171
H -2.178 -0.174 -2.572
H -3.674 1.547 -1.611
H -3.416 2.215 0.758
H -1.667 1.171 2.152

Frequencies (harmonic, cm-1): 16, 31, 67, 78, 139, 188, 259, 329, 382, 410, 479, 500, 538, 572, 628, 634, 708, 712, 787, 825, 861, 873, 937, 992, 997, 1008, 1018, 1024, 1051, 1098, 1146, 1171, 1186, 1200, 1233, 1279, 1332, 1366, 1394, 1458, 1479, 1483, 1490, 1533, 1633, 1653, 1741, 3055, 3072, 3135, 3140, 3152, 3170, 3182, 3191, 3199, 3208
Zero-point energy: 439.2 kJ/mol
Entropy at 298.15 K (vibrations below 60 cm^-1 counted as 60): 438.0 J/(mol K)
Rotational constants (GHz): 2.106, 0.547, 0.486